Electron affinities of radicals, calculated (isolated molecules, 298.15 K, from a machine-learned potential, ±2 kJ/mol)

| radical | anion | electron affinity (kJ/mol) |
| --- | --- | --- |
| [S]C12CCC1COCN2 | [S-]C12CCC1COCN2 | 233.9 |